Computed geometry (isolated molecules, Å, at the energy minimum):

CNc1nnsc1CCC[C@@H]1CCS[C@H]2SCC[C@@H]12, C13H21N3S3

40
C13H21N3S3
H 0.270 2.108 -1.904
H 0.780 0.762 1.392
C 0.186 -1.278 1.610
C -0.828 2.256 2.836
N 1.392 -1.046 -4.452
H 1.537 1.022 -0.447
C -2.164 -1.883 0.803
C 2.223 0.267 -0.834
C -0.527 0.771 3.047
H 3.211 0.732 -0.862
H -0.933 0.624 -0.323
C -1.053 -2.159 1.806
H -1.727 2.690 -2.921
H 2.667 -0.626 1.071
S -1.473 2.432 1.127
H 0.074 2.859 2.916
H -0.747 -3.206 1.722
S 2.481 -1.272 -3.204
C 0.915 -1.649 0.310
H -1.747 1.170 -3.823
N -0.164 1.408 -2.485
H 0.272 0.640 3.778
H 0.275 -1.452 -0.554
N 0.542 -0.114 -4.168
H 2.986 -1.656 -0.301
H -1.838 -2.060 -0.223
C -0.126 0.221 1.682
C -1.225 0.687 0.725
C 0.725 0.445 -2.936
C -1.110 1.964 -3.444
H -1.416 0.260 3.412
C 2.265 -0.945 0.107
C 1.784 -0.081 -2.221
H -0.622 2.443 -4.295
H 0.875 -1.497 2.433
H 1.074 -2.729 0.322
H -3.020 -2.530 0.990
H -1.452 -2.021 2.812
S -2.795 -0.193 0.957
H -1.567 2.635 3.537

Rotational constants (GHz): 0.447, 0.200, 0.179

CS[C@@H](O)/C=C/c1ccccc1, C10H12OS

24
C10H12OS
C -3.441 0.928 0.172
H -4.144 1.743 0.265
C -1.617 -1.155 -0.069
H 0.515 1.446 0.694
C -2.091 1.147 0.420
C -1.159 0.112 0.311
H 3.595 -0.030 -2.593
H -1.748 2.133 0.707
H -3.299 -2.361 -0.614
C -3.883 -0.337 -0.196
C 0.251 0.400 0.593
H -0.916 -1.970 -0.186
H 1.960 -0.321 -1.960
H -4.931 -0.512 -0.394
H 3.016 -0.742 1.862
S 3.713 -0.750 -0.355
C 2.646 -0.168 1.006
C 2.936 0.103 -1.739
H 2.838 1.163 -1.520
H 3.716 1.411 1.243
C -2.964 -1.376 -0.317
C 1.218 -0.509 0.754
O 2.776 1.215 1.229
H 1.014 -1.570 0.688

Rotational constants (GHz): 2.026, 0.347, 0.326

CS[C@@H](O)/C=C\c1ccccc1, C10H12OS

24
C10H12OS
C 1.117 -2.689 -1.907
H 1.661 -3.152 -2.718
H 0.106 -3.302 1.268
O 0.437 2.272 2.119
C -0.211 1.508 1.123
C -0.131 -0.822 -1.025
C 0.570 -1.421 -2.066
H 0.576 3.152 -1.237
H 0.677 -0.900 -3.007
H -1.595 0.669 2.588
H 0.457 4.135 0.245
C -1.009 -0.891 1.334
H -0.244 2.720 2.629
C -0.288 -1.484 0.197
H 1.354 -4.359 -0.576
H -1.577 -1.589 1.938
H -0.647 4.431 -1.114
C -1.007 0.391 1.720
C 0.241 -2.772 0.334
S -1.324 2.526 0.108
H 0.586 1.128 0.486
C -0.103 3.670 -0.562
C 0.945 -3.367 -0.704
H -0.591 0.146 -1.172

Rotational constants (GHz): 1.563, 0.447, 0.387

Brn1cccc1, C4H4BrN

10
C4H4BrN
H 1.089 -0.013 2.065
H -0.965 1.301 -1.523
C 0.584 0.020 1.116
C 0.091 1.173 0.450
N -0.340 -0.600 -0.787
C 0.305 -1.070 0.328
H 0.500 -2.119 0.451
Br -0.929 -1.646 -2.162
C -0.479 0.763 -0.730
H 0.144 2.191 0.793

Rotational constants (GHz): 9.134, 1.376, 1.196